Conformers, calculated (gas phase, atoms numbered as in the SMILES, hydrogens last, from a machine-learned potential, ±0.1 kcal/mol):

C=C/C=C\OCC(=C)CF

conformer: shape, energy above the lowest (kcal/mol)
1: C1-C2-C3-C4 180°; C3-C4-O5-C6 163°; C4-O5-C6-C7 -67°; O5-C6-C7-C8 130°; C6-C7-C9-F10 -176°, 0.00
2: C1-C2-C3-C4 179°; C3-C4-O5-C6 -168°; C4-O5-C6-C7 80°; O5-C6-C7-C8 4°; C6-C7-C9-F10 59°, 0.10
3: C1-C2-C3-C4 178°; C3-C4-O5-C6 165°; C4-O5-C6-C7 166°; O5-C6-C7-C8 121°; C6-C7-C9-F10 -59°, 0.47
4: C1-C2-C3-C4 179°; C3-C4-O5-C6 164°; C4-O5-C6-C7 170°; O5-C6-C7-C8 -4°; C6-C7-C9-F10 56°, 0.77

C/C=C\C=C\Cl

1: C2-C3-C4-C5 -179°, 0.00
2: C2-C3-C4-C5 40°, 2.92

13
C/C=C\C=C\Cl conformer 1, 0.00 kcal/mol
C -1.42 1.30 0.67
C -0.05 1.38 0.09
C 0.73 0.36 -0.29
C 0.37 -1.05 -0.22
C 1.22 -2.01 -0.62
Cl 0.83 -3.68 -0.54
H -1.78 0.28 0.76
H -2.13 1.85 0.05
H -1.45 1.76 1.66
H 0.36 2.38 -0.02
H 1.71 0.58 -0.69
H -0.60 -1.34 0.16
H 2.20 -1.81 -1.01

13
C/C=C\C=C\Cl conformer 2, 2.92 kcal/mol
C -0.59 -0.13 1.57
C -1.25 0.40 0.34
C -0.67 0.62 -0.85
C 0.72 0.36 -1.23
C 1.41 -0.72 -0.85
Cl 3.05 -0.99 -1.33
H 0.49 -0.05 1.53
H -0.85 -1.18 1.73
H -0.95 0.41 2.45
H -2.29 0.66 0.42
H -1.27 1.08 -1.63
H 1.21 1.07 -1.89
H 1.00 -1.52 -0.25

CC(=O)N[C@@H]1C[C@@H]1CNS(=O)(=O)c1ccccc1

1: C1-C2-N4-C5 172°; C2-N4-C5-C6 151°; C6-C7-C8-N9 -151°; C7-C8-N9-S10 -89°; C8-N9-S10-O11 -178°; hydrogen bond N9-H···O3 1.97 Å, 0.00
2: C1-C2-N4-C5 178°; C2-N4-C5-C6 153°; C6-C7-C8-N9 -151°; C7-C8-N9-S10 158°; C8-N9-S10-O11 -73°; hydrogen bond N9-H···O3 1.97 Å, 0.28
3: C1-C2-N4-C5 -177°; C2-N4-C5-C6 -70°; C6-C7-C8-N9 -153°; C7-C8-N9-S10 134°; C8-N9-S10-O11 175°; hydrogen bond N4-H···O12 2.10 Å, 1.91
4: C1-C2-N4-C5 -177°; C2-N4-C5-C6 -71°; C6-C7-C8-N9 -174°; C7-C8-N9-S10 73°; C8-N9-S10-O11 26°; hydrogen bond N4-H···O11 1.97 Å, 2.20
5: C1-C2-N4-C5 173°; C2-N4-C5-C6 146°; C6-C7-C8-N9 -159°; C7-C8-N9-S10 -77°; C8-N9-S10-O11 91°; hydrogen bond N9-H···O3 1.96 Å, 2.46

CC(=O)N[C@@H]1C[C@H]1CNS(=O)(=O)c1ccccc1

1: C1-C2-N4-C5 178°; C2-N4-C5-C6 144°; C6-C7-C8-N9 148°; C7-C8-N9-S10 99°; C8-N9-S10-O11 -178°; hydrogen bond N9-H···O3 2.15 Å, 0.00
2: C1-C2-N4-C5 176°; C2-N4-C5-C6 139°; C6-C7-C8-N9 148°; C7-C8-N9-S10 -141°; C8-N9-S10-O11 180°; hydrogen bond N9-H···O3 2.05 Å, 0.19
3: C1-C2-N4-C5 175°; C2-N4-C5-C6 141°; C6-C7-C8-N9 148°; C7-C8-N9-S10 -173°; C8-N9-S10-O11 156°; hydrogen bond N9-H···O3 2.05 Å, 2.32
4: C1-C2-N4-C5 175°; C2-N4-C5-C6 131°; C6-C7-C8-N9 136°; C7-C8-N9-S10 -120°; C8-N9-S10-O11 30°; hydrogen bond N9-H···O3 2.03 Å, 2.82
5: C1-C2-N4-C5 175°; C2-N4-C5-C6 143°; C6-C7-C8-N9 150°; C7-C8-N9-S10 -156°; C8-N9-S10-O11 83°; hydrogen bond N9-H···O3 2.04 Å, 3.26

CS(=O)(=O)CNc1ccc(/C=C/c2nnns2)[nH]1

1: C1-S2-C5-N6 57°; S2-C5-N6-C7 97°; C5-N6-C7-C8 129°; C9-C10-C11-C12 -177°; C11-C12-C13-N14 2°; hydrogen bond N18-H···O3 1.93 Å, 0.00
2: C1-S2-C5-N6 58°; S2-C5-N6-C7 97°; C5-N6-C7-C8 126°; C9-C10-C11-C12 -179°; C11-C12-C13-N14 178°; hydrogen bond N18-H···O3 1.93 Å, 0.19
3: C1-S2-C5-N6 -58°; S2-C5-N6-C7 -97°; C5-N6-C7-C8 -125°; C9-C10-C11-C12 -2°; C11-C12-C13-N14 2°; hydrogen bond N18-H···O4 1.95 Å, 1.77
4: C1-S2-C5-N6 -75°; S2-C5-N6-C7 88°; C5-N6-C7-C8 19°; C9-C10-C11-C12 -178°; C11-C12-C13-N14 -179°, 2.99
5: C1-S2-C5-N6 -176°; S2-C5-N6-C7 101°; C5-N6-C7-C8 125°; C9-C10-C11-C12 6°; C11-C12-C13-N14 3°; hydrogen bond N18-H···O4 1.99 Å, 3.89

OB(O)c1cc(-c2ccco2)no1

1: H14-O1-B2-O3 0°; O1-B2-O3-H15 -180°; O1-B2-C4-C5 0°; C5-C6-C7-C8 -178°, 0.00
2: H14-O1-B2-O3 0°; O1-B2-O3-H15 -180°; O1-B2-C4-C5 1°; C5-C6-C7-C8 1°, 1.20
3: H14-O1-B2-O3 -180°; O1-B2-O3-H15 180°; O1-B2-C4-C5 1°; C5-C6-C7-C8 -178°, 2.51

19
OB(O)c1cc(-c2ccco2)no1 conformer 1, 0.00 kcal/mol
O -1.84 0.03 -3.65
B -0.51 -0.09 -3.42
O 0.37 -0.21 -4.45
C -0.03 -0.08 -1.93
C -0.65 0.03 -0.73
C 0.42 -0.04 0.21
C 0.32 0.03 1.66
C 1.24 0.01 2.66
C 0.50 0.12 3.87
C -0.80 0.20 3.52
O -0.93 0.15 2.17
N 1.58 -0.18 -0.38
O 1.31 -0.21 -1.73
H -2.04 0.02 -4.59
H 1.28 -0.29 -4.15
H -1.70 0.14 -0.53
H 2.31 -0.07 2.53
H 0.89 0.14 4.88
H -1.72 0.29 4.07

19
OB(O)c1cc(-c2ccco2)no1 conformer 2, 1.20 kcal/mol
O 0.00 4.05 -0.35
B 1.10 3.26 -0.26
O 2.34 3.79 -0.28
C 0.88 1.72 -0.12
C -0.21 0.91 -0.09
C 0.33 -0.40 0.05
C -0.42 -1.64 0.14
C -1.76 -1.88 0.09
C -1.91 -3.30 0.23
C -0.65 -3.79 0.35
O 0.27 -2.80 0.29
N 1.64 -0.38 0.09
O 1.99 0.95 -0.02
H 0.23 4.97 -0.44
H 3.04 3.13 -0.21
H -1.24 1.21 -0.14
H -2.54 -1.15 -0.02
H -2.82 -3.86 0.24
H -0.26 -4.78 0.47

19
OB(O)c1cc(-c2ccco2)no1 conformer 3, 2.51 kcal/mol
O -2.03 -0.95 3.61
B -2.54 -0.71 2.38
O -3.88 -0.78 2.22
C -1.61 -0.37 1.15
C -0.27 -0.24 0.96
C -0.15 0.09 -0.42
C 1.07 0.34 -1.16
C 1.33 0.68 -2.45
C 2.75 0.78 -2.56
C 3.24 0.48 -1.33
O 2.23 0.21 -0.46
N -1.32 0.15 -1.01
O -2.25 -0.13 -0.02
H -1.08 -0.89 3.66
H -4.16 -0.60 1.33
H 0.53 -0.36 1.67
H 0.59 0.85 -3.22
H 3.32 1.03 -3.43
H 4.23 0.42 -0.92